# Reaction enthalpies from bond strengths, calculated (gas phase, 298.15 K, bond dissociation enthalpies in kcal/mol, ±0.4 kcal/mol)

BrCC1CO1 + hydrogen, [H][H] -> bromomethane, CBr + ethylene oxide, C1CO1; broken C-C in BrCC1CO1 95.6, H-H in hydrogen, [H][H] 104.1; formed C-H in bromomethane, CBr 100.6, C-H in ethylene oxide, C1CO1 103.9; ΔH 199.7 - 204.5 = -4.8 kcal/mol